Conformers of FC(F)(F)O/C=C\OCC1CC1, computed (isolated molecules, atoms numbered as in the SMILES, hydrogens last, ±0.1 kcal/mol):

| conformer | shape | energy above the lowest (kcal/mol) |
| --- | --- | --- |
| 1 | F1-C2-O5-C6 177°; C2-O5-C6-C7 124°; C6-C7-O8-C9 -3°; C7-O8-C9-C10 -177°; O8-C9-C10-C11 152° | 0.00 |
| 2 | F1-C2-O5-C6 180°; C2-O5-C6-C7 161°; C6-C7-O8-C9 -168°; C7-O8-C9-C10 -174°; O8-C9-C10-C11 -150° | 0.21 |
| 3 | F1-C2-O5-C6 -61°; C2-O5-C6-C7 -161°; C6-C7-O8-C9 160°; C7-O8-C9-C10 -76°; O8-C9-C10-C11 -80° | 0.26 |
| 4 | F1-C2-O5-C6 179°; C2-O5-C6-C7 148°; C6-C7-O8-C9 -13°; C7-O8-C9-C10 -71°; O8-C9-C10-C11 -144° | 0.26 |
| 5 | F1-C2-O5-C6 -60°; C2-O5-C6-C7 160°; C6-C7-O8-C9 -166°; C7-O8-C9-C10 -177°; O8-C9-C10-C11 152° | 0.28 |